Isomers of C4H7FOS (computed, gas phase, 298.15 K, ±0.7 kJ/mol):

isomer	enthalpy above the lowest of these (kJ/mol)
C=C[C@@H](F)[S@@](C)=O	0.0
C=C[C@@H](F)[S@](C)=O	0.8